## Tautomeric equilibria, computed (isolated molecules, 298.15 K, ±0.6 kcal/mol)

tautomer A: tautomer B; ΔH (A to B) (kcal/mol); ΔG (A to B) (kcal/mol)
CC(C)C=C(O)c1cccc(N(C)C)c1: CC(C)CC(=O)c1cccc(N(C)C)c1; -12.0; -11.8
CC(C)CC(=O)C1=CC=CC(=O)C1: CC(C)CC(=O)c1cccc(O)c1; -17.8; -16.9
CC(C)C=C(O)c1cccc(O)c1: CC(C)CC(=O)c1cccc(O)c1; -11.6; -11.3
CC(C)C=C(O)C1=CC=CC(=O)C1: CC(C)CC(=O)c1cccc(O)c1; -26.8; -25.8
CC(C)C=C(O)c1cccc([N+](=O)[O-])c1: CC(C)CC(=O)c1cccc([N+](=O)[O-])c1; -10.4; -10.1
CC(C)C=C(O)c1ccccc1: CC(C)CC(=O)c1ccccc1; -11.4; -11.1
CC(C)c1cccc(C(O)=CBr)c1: CC(C)c1cccc(C(=O)CBr)c1; -7.8; -7.7
CC(C)c1cccc(C(O)=CC#N)c1: CC(C)c1cccc(C(=O)CC#N)c1; -3.3; -3.5
CC(C)c1cccc(C(O)=CCl)c1: CC(C)c1cccc(C(=O)CCl)c1; -6.5; -6.7
CC(C)c1cccc(C(O)=CF)c1: CC(C)c1cccc(C(=O)CF)c1; -8.3; -8.6
CC(C)c1cccc(C(O)C=O)c1: CC(C)c1cccc(C(=O)CO)c1; -5.8; -5.8
CC(C)c1cccc(C(O)=CO)c1: CC(C)c1cccc(C(=O)CO)c1; -10.6; -10.2
CC=C(O)c1cccc(C#N)c1: CCC(=O)c1cccc(C#N)c1; -10.3; -9.9
CC=C(O)c1cccc(C(=O)OC)c1: CCC(=O)c1cccc(C(=O)OC)c1; -11.2; -10.7
CC=C(O)c1cccc(C(C)(C)C)c1: CCC(=O)c1cccc(C(C)(C)C)c1; -11.6; -11.0